Acidities (calculated, gas phase, 298.15 K, from a machine-learned potential, ±0.02 eV)

NC(=O)c1ccc(F)nn1

| ion formed | atom | deprotonation enthalpy (eV) |
| --- | --- | --- |
| [NH-]C(=O)c1ccc(F)nn1 | N | 15.339 |

COc1ccc(CN=COC(C)=O)cc1

| ion formed | atom | deprotonation enthalpy (eV) |
| --- | --- | --- |
| [CH2-]C(=O)OC=NCc1ccc(OC)cc1 | C | 15.312 |

CC(C)COC(=O)C(O)C(C)C

| ion formed | atom | deprotonation enthalpy (eV) |
| --- | --- | --- |
| CC(C)COC(=O)C([O-])C(C)C | O | 15.988 |
| CC(C)COC(=O)[C-](O)C(C)C | C | 16.017 |

CC(=O)NC1CCCC(C2CC2)O1

| ion formed | atom | deprotonation enthalpy (eV) |
| --- | --- | --- |
| CC(=O)[N-]C1CCCC(C2CC2)O1 | N | 15.409 |
| [CH2-]C(=O)NC1CCCC(C2CC2)O1 | C | 16.237 |

C=CC1CCC(=O)C(NC(C)=O)C1

| ion formed | atom | deprotonation enthalpy (eV) |
| --- | --- | --- |
| C=CC1CCC(=O)[C-](NC(C)=O)C1 | C | 15.383 |
| C=CC1C[CH-]C(=O)C(NC(C)=O)C1 | C | 15.418 |
| C=CC1CCC(=O)C([N-]C(C)=O)C1 | N | 15.490 |
| C=CC1CCC(=O)C(NC([CH2-])=O)C1 | C | 16.208 |

NC(=S)NCc1ccccc1

| ion formed | atom | deprotonation enthalpy (eV) |
| --- | --- | --- |
| NC(=S)[N-]Cc1ccccc1 | N | 14.839 |
| [NH-]C(=S)NCc1ccccc1 | N | 14.900 |